Conformers (computed, gas phase, atoms numbered as in the SMILES, hydrogens last, from a machine-learned potential, ±0.004 eV):

**COCCC(N)=S**

| conformer | shape | ΔE (eV) |
| --- | --- | --- |
| 1 | C1-O2-C3-C4 178°; O2-C3-C4-C5 -72°; C3-C4-C5-N6 49°; C4-C5-N6-H15 -5°; hydrogen bond N6-H···O2 2.03 Å | 0.000 |
| 2 | C1-O2-C3-C4 80°; O2-C3-C4-C5 68°; C3-C4-C5-N6 -41°; C4-C5-N6-H15 179°; hydrogen bond N6-H···O2 1.99 Å | 0.052 |
| 3 | C1-O2-C3-C4 -178°; O2-C3-C4-C5 -178°; C3-C4-C5-N6 147°; C4-C5-N6-H15 176° | 0.119 |
| 4 | C1-O2-C3-C4 -80°; O2-C3-C4-C5 -178°; C3-C4-C5-N6 108°; C4-C5-N6-H15 -178° | 0.159 |
| 5 | C1-O2-C3-C4 78°; O2-C3-C4-C5 178°; C3-C4-C5-N6 108°; C4-C5-N6-H15 -178° | 0.191 |

**COCCC([SiH3])=S**

| conformer | shape | ΔE (eV) |
| --- | --- | --- |
| 1 | C1-O2-C3-C4 174°; O2-C3-C4-C5 -59°; C3-C4-C5-Si6 71° | 0.000 |
| 2 | C1-O2-C3-C4 -83°; O2-C3-C4-C5 -60°; C3-C4-C5-Si6 65° | 0.054 |
| 3 | C1-O2-C3-C4 -177°; O2-C3-C4-C5 60°; C3-C4-C5-Si6 46° | 0.066 |
| 4 | C1-O2-C3-C4 68°; O2-C3-C4-C5 50°; C3-C4-C5-Si6 59° | 0.086 |